Tautomeric equilibria (calculated, isolated molecules, 298.15 K, machine-learned potential, ±0.4 kcal/mol)

tautomer A,tautomer B,ΔH (A to B) (kcal/mol),ΔG (A to B) (kcal/mol),B at equilibrium (%)
CC(C)(C[N+](=O)[O-])C(N)=O,CC(C)(C[N+](=O)[O-])C(=N)O,12.5,12.6,<1
CC(C)(C[N+](=O)[O-])C(N)=O,CC(C)(C=[N+]([O-])O)C(N)=O,10.5,10.5,<1
CC(C)(C[N+](=O)[O-])C(N)=O,CC(C)(C=[N+]([O-])O)C(=N)O,24.9,24.7,<1
CC(C)(Cc1ccccc1)C(N)=O,CC(C)(Cc1ccccc1)C(=N)O,15.0,15.1,<1
CC(C)(Cc1ccccc1)C[N+](=O)[O-],CC(C)(C=[N+]([O-])O)Cc1ccccc1,11.9,11.6,<1
CC(C)(F)CC(=O)O,CC(C)(F)C=C(O)O,23.3,23.2,<1
CC(C)(F)CC(N)=O,CC(C)(F)CC(=N)O,13.0,13.2,<1
CC(C)(F)CC(N)=O,CC(C)(F)C=C(N)O,22.3,22.6,<1
CC(C)(N)CC(N)=O,CC(C)(N)CC(=N)O,13.3,13.3,<1
CC(C)(N)CC(N)=O,CC(C)(N)C=C(N)O,19.8,20.1,<1